# Geometry, calculated (gas phase, Å, at the energy minimum)

## Nc1ccc(NC(=O)NC(F)(F)F)cc1, C8H8F3N3O

Rotational constants (GHz): 1.699, 0.257, 0.235

23
C8H8F3N3O
N -2.820 -1.321 1.537
C 0.546 0.009 -1.453
H -0.171 -0.345 -2.183
C 2.386 0.913 0.392
H 3.101 1.268 1.123
H -1.641 -0.772 -0.523
H -3.116 -1.450 2.492
H 4.237 1.168 -2.281
F -3.661 -1.281 -0.570
O -0.858 -0.764 2.523
H 0.940 0.383 1.885
N 3.918 1.520 -1.393
C -3.850 -0.881 0.698
H 1.988 0.535 -2.942
C 1.767 0.503 -1.883
C -1.491 -0.837 1.493
F -3.986 0.451 0.643
N -1.045 -0.534 0.251
H 4.653 1.476 -0.707
F -5.001 -1.385 1.125
C 0.232 -0.037 -0.096
C 1.164 0.420 0.832
C 2.709 0.962 -0.962

## ONc1ccncc1, C5H6N2O

Rotational constants (GHz): 5.308, 1.540, 1.204

14
C5H6N2O
C 0.891 -0.596 0.251
O 1.408 0.347 -2.278
H 2.098 1.014 -2.309
H -2.479 0.079 1.864
N 0.376 0.988 -1.549
C -1.213 0.537 0.203
H 1.126 -1.873 1.951
N -0.707 -0.953 2.024
H -0.411 1.065 -2.179
C 0.027 0.286 -0.386
C 0.471 -1.179 1.441
H -1.918 1.219 -0.252
C -1.522 -0.101 1.392
H 1.852 -0.832 -0.174

## C[C@H](CC=O)OC(=O)CS, C6H10O3S

Rotational constants (GHz): 2.196, 0.531, 0.524

20
C6H10O3S
H 1.171 2.278 -0.944
H 2.299 -1.968 -1.541
C -2.259 1.320 1.163
H -0.120 2.909 0.086
C 1.391 -2.399 -1.127
H -1.447 -0.589 0.851
H 1.220 1.990 0.800
H -2.878 1.071 2.042
C 0.563 2.076 -0.065
C -0.227 0.804 -0.254
O -2.562 2.241 0.444
C 0.298 -1.369 -1.042
H -0.863 0.864 -1.134
H -0.461 0.446 1.865
H 2.240 -1.996 1.039
O 0.752 -0.242 -0.473
O -0.835 -1.537 -1.415
H 1.049 -3.217 -1.752
S 1.735 -3.113 0.506
C -1.066 0.430 0.954

## CC(=O)C[C@H]1CC[C@H](C(C)C)C1=O, C11H18O2

Rotational constants (GHz): 1.907, 0.374, 0.351

31
C11H18O2
C 4.247 -0.312 -2.431
H -4.026 -1.211 0.374
O -0.985 0.600 -1.811
H 1.571 1.069 1.048
H 1.869 -0.632 1.415
H 1.462 0.104 -2.518
H -3.038 1.970 2.120
C -2.949 -1.061 0.437
C -2.637 0.416 0.657
H 3.893 -0.350 -3.461
C 0.862 -0.263 -0.491
H -3.079 0.976 -0.170
H -2.839 0.359 2.814
H 2.197 1.188 -1.367
C -0.226 0.019 1.634
H -2.581 -1.673 1.261
H -2.509 -1.428 -0.490
C -0.497 0.378 -0.728
C -3.245 0.910 1.964
C 1.896 0.146 -1.514
H -0.531 -1.021 1.772
H 4.545 0.717 -2.231
H 0.698 -1.345 -0.572
H -4.326 0.774 1.966
H -0.242 0.502 2.608
H 5.096 -0.976 -2.308
O 3.225 -1.696 -0.786
C 3.136 -0.720 -1.498
C 1.157 0.059 0.973
H -1.003 1.793 0.722
C -1.138 0.709 0.614

## CC(=O)C[C@H]1CC[C@@H](C(C)C)C1=O, C11H18O2

Rotational constants (GHz): 1.746, 0.398, 0.378

31
C11H18O2
C 0.668 -2.467 -0.153
H -2.003 -1.449 -0.778
O -0.315 3.605 -1.218
H -1.901 -3.474 0.264
C 0.028 0.169 1.283
H 0.384 -2.353 1.958
H 1.735 4.792 -2.082
C -0.242 -2.324 1.063
C -0.200 1.221 0.210
H -2.707 -0.123 0.125
C 2.028 3.936 -1.482
H -1.611 -0.978 1.988
H -1.467 1.083 -1.563
H -0.138 -0.075 -1.506
C -1.762 -0.587 -0.157
H 1.602 2.259 0.744
H -0.924 1.930 0.629
H 1.200 -3.417 -0.115
C -1.236 -3.477 1.130
C 0.806 3.209 -0.984
H -1.851 -3.414 2.027
H 2.629 4.265 -0.634
C -0.892 0.438 -0.903
H 1.414 -1.672 -0.194
O 0.887 0.211 2.131
H 2.650 3.262 -2.072
C 1.060 1.966 -0.160
C -0.969 -0.972 1.104
H -0.714 -4.433 1.142
H 0.095 -2.449 -1.081
H 1.744 1.316 -0.714

## O=C([C@H](S)c1cc(S)ccn1)[C@@H]1COCS1, C10H11NO2S3

Rotational constants (GHz): 0.558, 0.270, 0.222

27
C10H11NO2S3
O 0.679 -0.795 -2.531
H 3.696 2.752 1.095
S 0.932 -3.091 0.149
C -2.133 -1.086 -2.213
H -1.430 -1.385 -0.151
C 1.913 1.574 1.994
H 2.237 -1.317 -0.725
H 0.762 2.038 3.764
H 0.084 -2.793 1.144
S -1.472 0.960 -0.603
C 0.088 0.253 2.786
C -1.190 -0.796 -1.031
H -1.549 -1.058 -3.135
N 0.203 -0.630 1.791
C 0.272 -0.963 -1.405
C 0.906 1.361 2.935
C 1.241 -1.354 -0.288
S 2.953 2.971 2.185
H 2.796 0.787 0.187
C 2.040 0.663 0.951
H -1.911 1.389 -2.948
C 1.163 -0.415 0.890
H -2.617 -2.052 -2.106
C -2.529 1.134 -2.084
H -0.702 0.063 3.502
O -3.152 -0.103 -2.250
H -3.282 1.895 -1.903